# Calculated bond dissociation enthalpy by substituent (gas phase, 298.15 K, ±0.02 eV)

substituent: molecule, product, bond dissociation enthalpy (eV)
4-fluorophenyl: Fc1ccc(CC(F)Br)cc1, [CH2]c1ccc(F)cc1 + F[CH]Br, 3.497
carboxy: O=C(O)CC(F)Br, [CH2]C(=O)O + F[CH]Br, 3.779
nitro: O=[N+]([O-])CC(F)Br, [CH2][N+](=O)[O-] + F[CH]Br, 3.858
hydroxy: OCC(F)Br, [CH2]O + F[CH]Br, 3.902
methyl: CCC(F)Br, [CH2]C + F[CH]Br, 4.020
H: CC(F)Br, [CH3] + F[CH]Br, 4.059
allyl: C=CCCC(F)Br, [CH2]CC=C + F[CH]Br, 4.062

vinyl: C=CCOP(=O)(O)O, C=C[CH]OP(=O)(O)O + [H], 3.628
4-nitrophenyl: O=[N+]([O-])c1ccc(COP(=O)(O)O)cc1, O=[N+]([O-])c1ccc([CH]OP(=O)(O)O)cc1 + [H], 3.697
isopropenyl: C=C(C)COP(=O)(O)O, C=C(C)[CH]OP(=O)(O)O + [H], 3.715
4-pyridyl: O=P(O)(O)OCc1ccncc1, O=P(O)(O)O[CH]c1ccncc1 + [H], 3.749
2-furyl: O=P(O)(O)OCc1ccco1, O=P(O)(O)O[CH]c1ccco1 + [H], 3.756
4-chlorophenyl: O=P(O)(O)OCc1ccc(Cl)cc1, O=P(O)(O)O[CH]c1ccc(Cl)cc1 + [H], 3.758
phenyl: O=P(O)(O)OCc1ccccc1, O=P(O)(O)O[CH]c1ccccc1 + [H], 3.773
formyl: O=CCOP(=O)(O)O, O=C[CH]OP(=O)(O)O + [H], 3.796
ethynyl: C#CCOP(=O)(O)O, C#C[CH]OP(=O)(O)O + [H], 3.827
4-aminophenyl: Nc1ccc(COP(=O)(O)O)cc1, Nc1ccc([CH]OP(=O)(O)O)cc1 + [H], 3.851
acetyl: CC(=O)COP(=O)(O)O, CC(=O)[CH]OP(=O)(O)O + [H], 3.873
propynyl: CC#CCOP(=O)(O)O, CC#C[CH]OP(=O)(O)O + [H], 3.873
cyano: N#CCOP(=O)(O)O, N#C[CH]OP(=O)(O)O + [H], 3.954
carboxy: O=C(O)COP(=O)(O)O, O=C(O)[CH]OP(=O)(O)O + [H], 4.008
methoxycarbonyl: COC(=O)COP(=O)(O)O, COC(=O)[CH]OP(=O)(O)O + [H], 4.018
dihydroxyboryl: O=P(O)(O)OCB(O)O, O=P(O)(O)O[CH]B(O)O + [H], 4.029
trimethylsilyl: C[Si](C)(C)COP(=O)(O)O, C[Si](C)(C)[CH]OP(=O)(O)O + [H], 4.109
dimethylphosphino: CP(C)COP(=O)(O)O, CP(C)[CH]OP(=O)(O)O + [H], 4.167
mercapto: O=P(O)(O)OCS, O=P(O)(O)O[CH]S + [H], 4.183
chloromethyl: O=P(O)(O)OCCCl, O=P(O)(O)O[CH]CCl + [H], 4.204
dimethylamino: CN(C)COP(=O)(O)O, CN(C)[CH]OP(=O)(O)O + [H], 4.209
cyclopropyl: O=P(O)(O)OCC1CC1, O=P(O)(O)O[CH]C1CC1 + [H], 4.228
carboxymethyl: O=C(O)CCOP(=O)(O)O, O=C(O)C[CH]OP(=O)(O)O + [H], 4.234
methyl: CCOP(=O)(O)O, C[CH]OP(=O)(O)O + [H], 4.263
acetamido: CC(=O)NCOP(=O)(O)O, CC(=O)N[CH]OP(=O)(O)O + [H], 4.267
methoxy: COCOP(=O)(O)O, CO[CH]OP(=O)(O)O + [H], 4.274
aminomethyl: NCCOP(=O)(O)O, NC[CH]OP(=O)(O)O + [H], 4.281
2-hydroxyethyl: O=P(O)(O)OCCCO, O=P(O)(O)O[CH]CCO + [H], 4.288
isopropyl: CC(C)COP(=O)(O)O, CC(C)[CH]OP(=O)(O)O + [H], 4.296
phenoxy: O=P(O)(O)OCOc1ccccc1, O=P(O)(O)O[CH]Oc1ccccc1 + [H], 4.299
methylsulfinyl: CS(=O)COP(=O)(O)O, CS(=O)[CH]OP(=O)(O)O + [H], 4.302
methoxymethyl: COCCOP(=O)(O)O, COC[CH]OP(=O)(O)O + [H], 4.321
chloro: O=P(O)(O)OCCl, O=P(O)(O)O[CH]Cl + [H], 4.331
propargyl: C#CCCOP(=O)(O)O, C#CC[CH]OP(=O)(O)O + [H], 4.336
H: COP(=O)(O)O, [CH2]OP(=O)(O)O + [H], 4.342
difluoromethyl: O=P(O)(O)OCC(F)F, O=P(O)(O)O[CH]C(F)F + [H], 4.342
tert-butyl: CC(C)(C)COP(=O)(O)O, CC(C)(C)[CH]OP(=O)(O)O + [H], 4.342
trifluoromethyl: O=P(O)(O)OCC(F)(F)F, O=P(O)(O)O[CH]C(F)(F)F + [H], 4.376
fluoro: O=P(O)(O)OCF, O=P(O)(O)O[CH]F + [H], 4.399
acetoxy: CC(=O)OCOP(=O)(O)O, CC(=O)O[CH]OP(=O)(O)O + [H], 4.408